**Heats of reaction, computed (isolated molecules, 298.15 K, ±3 kJ/mol)**

reaction: type, reaction enthalpy (kJ/mol)
COC(=O)COP(=O)(OC)OC + ClCl -> COC(=O)COP(=O)(OC)OCCl + Cl: chlorination of a saturated carbon, -123.7